Geometry and vibrations of C[C@@H](O)Cc1ccc(F)cc1, C9H11FO, computed (gas phase, Å, at the energy minimum):

22
C[C@@H](O)Cc1ccc(F)cc1 C9H11FO
H 2.2249 0.0991 0.5565
H -1.3103 2.5065 -2.3250
H 1.1057 0.7304 -1.6123
H -0.5284 0.1553 -1.9483
H -1.0624 3.7226 -1.0689
C -0.5197 -2.5834 1.0048
C 0.3281 -0.6197 -0.1472
H -1.6121 0.7803 0.6902
C -0.6501 -1.5984 0.0298
H 0.2517 2.0898 0.2590
H -1.5245 -1.5944 -0.6073
H 2.4713 -1.6555 2.3006
C 1.4524 -0.6487 0.6806
O -1.7112 1.4886 0.0484
F 0.7449 -3.5177 2.7479
C -0.6312 2.8432 -1.5424
C -0.4362 1.7455 -0.5228
C 0.1466 0.4803 -1.1546
H -1.2698 -3.3473 1.1447
C 1.6032 -1.6229 1.6594
H 0.3197 3.1191 -1.9960
C 0.6074 -2.5727 1.8030

Harmonic vibrations (cm^-1): 48, 69, 79, 186, 231, 288, 308, 358, 361, 423, 428, 440, 471, 506, 563, 646, 725, 778, 832, 835, 860, 870, 918, 958, 963, 979, 1035, 1071, 1081, 1119, 1167, 1177, 1224, 1233, 1266, 1290, 1317, 1322, 1339, 1388, 1403, 1446, 1448, 1481, 1493, 1508, 1553, 1642, 1659, 2990, 3040, 3046, 3094, 3126, 3135, 3178, 3184, 3216, 3217, 3811
Zero-point energy: 114.1 kcal/mol
Entropy at 298.15 K (vibrations below 60 cm^-1 counted as 60): 420.0 J/(mol K)
Rotational constants (GHz): 3.072, 0.529, 0.498